Computed positions (Å) and forces (kJ/mol/Å, ±0.9), one bond to hydrogen stretched or pressed. Atoms in the order of the SMILES, hydrogens last

molecule,bond,relaxed length (Å),length (Å),"force on H, away from its neighbour (kJ/mol/Å)",energy above the relaxed shape (kJ/mol)
CC(C)CC(=O)O/N=C/Oc1ccccc1,C4–H25,1.092,0.961,610.4,35.3
O=CCCCCC(=O)O,C6–H18,1.092,1.419,-423.4,93.8
C[C@@H](Cl)[S@@](C)=O,C5–H11,1.088,1.195,-260.8,15.6
C(=C(/Cc1ccccc1)C1CC1)/C1CC1,C3–H18,1.089,1.003,358.1,14.4

# CC(C)CC(=O)O/N=C/Oc1ccccc1

31
positions, forces
C 1.110 -3.855 -0.900 0.6 -4.6 0.6
C -0.115 -3.844 0.005 10.5 -0.4 -6.2
C -0.894 -5.146 -0.123 0.7 0.0 0.5
C -1.024 -2.666 -0.320 479.2 26.1 -322.7
C -0.387 -1.333 -0.031 14.0 3.3 -5.6
O 0.481 -1.114 0.763 -2.8 -0.1 0.0
O -0.962 -0.378 -0.819 -1.3 0.1 -0.5
N -0.562 0.932 -0.426 0.9 2.9 -2.2
C -0.379 1.609 -1.488 -1.5 -5.9 3.5
O -0.065 2.907 -1.483 0.8 2.5 0.6
C 0.177 3.567 -0.274 0.8 1.8 -0.8
C -0.407 4.816 -0.146 -1.5 2.2 0.2
C -0.138 5.576 0.987 -0.2 -2.0 -2.3
C 0.709 5.082 1.972 -0.5 5.0 4.3
C 1.288 3.827 1.820 3.9 -4.4 1.6
C 1.030 3.056 0.693 -0.5 -2.6 -0.9
H 1.694 -2.943 -0.789 0.8 1.6 0.4
H 1.756 -4.700 -0.665 0.2 0.8 -0.2
H 0.809 -3.947 -1.946 -0.6 -0.2 0.5
H 0.219 -3.729 1.038 -0.4 0.3 -0.8
H -0.265 -6.000 0.128 -1.6 1.9 -0.7
H -1.761 -5.159 0.537 -1.3 -0.7 0.7
H -1.249 -5.283 -1.147 0.2 -0.3 0.2
H -1.340 -2.691 -1.364 9.3 0.5 -5.3
H -1.825 -2.702 0.210 -507.6 -28.7 337.8
H -0.474 1.207 -2.489 -0.1 0.5 -0.2
H -1.056 5.180 -0.930 0.7 -0.8 0.7
H -0.590 6.551 1.096 -0.3 0.3 0.0
H 0.916 5.671 2.854 -0.4 -1.6 -2.3
H 1.946 3.437 2.584 -1.9 1.4 -1.7
H 1.463 2.074 0.581 -0.1 0.9 0.6

# O=CCCCCC(=O)O

19
positions, forces
O -1.391 -1.620 0.350 2.9 -3.4 2.1
C -1.853 -0.687 -0.262 -1.3 4.6 -2.8
C -1.601 0.757 0.059 -0.7 0.6 3.1
C -0.548 1.007 1.133 -4.5 -9.6 -4.6
C 0.905 0.982 0.655 31.9 3.2 -0.9
C 1.466 -0.386 0.282 330.9 13.9 24.7
C 1.136 -0.835 -1.112 44.8 -2.7 -0.5
O 0.525 -0.206 -1.940 -3.5 3.4 7.3
O 1.634 -2.059 -1.364 -4.7 -1.8 -0.7
H -2.533 -0.865 -1.113 -0.6 -0.5 0.2
H -1.352 1.263 -0.876 0.1 0.1 -0.4
H -2.571 1.160 0.372 1.4 -0.6 -0.2
H -0.734 1.992 1.563 2.0 1.4 -0.1
H -0.679 0.281 1.937 -0.6 0.0 1.0
H 1.025 1.660 -0.192 0.1 -1.5 1.1
H 1.522 1.376 1.464 -3.1 -0.2 -1.7
H 1.117 -1.162 0.964 29.1 -1.4 4.9
H 2.882 -0.386 0.372 -422.2 -5.2 -32.9
H 1.379 -2.276 -2.269 -1.8 -0.1 0.4

# C[C@@H](Cl)[S@@](C)=O

13
positions, forces
C 0.334 -0.059 -1.469 -0.6 2.4 -2.7
C 1.128 0.046 -0.192 0.8 0.1 0.9
Cl 1.594 1.719 0.193 3.0 -0.2 -1.1
S 0.284 -0.675 1.268 4.5 8.7 3.2
C -1.209 0.321 1.232 55.9 228.3 14.6
O -0.108 -2.038 0.839 -2.6 0.3 -1.4
H -0.042 -1.077 -1.564 -0.4 -0.9 -0.1
H -0.501 0.639 -1.471 0.7 -0.5 0.1
H 0.972 0.168 -2.321 -0.4 -0.7 1.8
H 2.049 -0.531 -0.246 -1.0 0.3 -0.3
H -0.929 1.481 1.303 -61.5 -253.0 -15.2
H -1.783 0.020 2.105 0.8 7.8 2.6
H -1.766 0.091 0.328 0.7 7.3 -2.4

# C(=C(/Cc1ccccc1)C1CC1)/C1CC1

33
positions, forces
C -0.298 -1.135 -1.460 3.5 -0.9 -3.2
C -0.968 -0.659 -0.404 -9.2 6.7 2.8
C -0.608 -0.977 1.027 -185.7 279.2 -15.1
C 0.123 0.166 1.697 -6.2 2.2 -1.6
C -0.434 0.847 2.774 -2.7 -0.5 1.2
C 0.236 1.911 3.370 4.6 3.1 0.9
C 1.480 2.304 2.894 -1.9 -1.9 -1.4
C 2.048 1.628 1.816 0.4 3.1 3.3
C 1.371 0.571 1.222 1.4 -2.8 -2.0
C -2.131 0.257 -0.553 0.7 -0.5 -2.8
C -1.943 1.748 -0.413 2.9 4.2 3.6
C -2.310 1.151 -1.743 -5.5 -0.3 -3.2
C 0.887 -2.012 -1.447 -1.8 0.8 3.8
C 1.985 -1.745 -2.452 -0.6 1.6 -2.1
C 1.105 -2.946 -2.611 -1.6 -2.2 -0.5
H -0.638 -0.844 -2.450 0.0 -0.4 0.5
H -1.523 -1.183 1.586 -5.8 5.1 0.4
H -0.046 -1.806 1.075 202.8 -294.9 13.6
H -1.406 0.546 3.146 0.4 0.3 0.0
H -0.215 2.432 4.204 -0.1 0.0 0.3
H 2.003 3.130 3.354 0.1 0.3 0.3
H 3.016 1.928 1.439 -0.3 -0.1 -0.4
H 1.808 0.060 0.372 -0.4 0.3 -0.4
H -3.048 -0.121 -0.115 -0.1 -0.6 0.6
H -0.930 2.102 -0.292 -2.5 -1.5 0.2
H -2.693 2.308 0.127 1.2 -0.9 -1.3
H -3.314 1.300 -2.110 2.9 0.2 0.9
H -1.546 1.141 -2.505 1.0 -0.3 -0.6
H 1.218 -2.376 -0.485 -0.4 0.1 0.0
H 3.004 -1.898 -2.134 1.2 0.0 0.1
H 1.834 -0.917 -3.130 0.6 -0.7 1.1
H 1.525 -3.918 -2.404 0.2 0.9 0.0
H 0.363 -2.926 -3.397 0.8 0.2 0.8